Calculated positions (Å) and forces (eV/Å, ±0.009), distorted molecules. Atoms in the order of the SMILES, hydrogens last

FC(=S)CC1CC1:

Energy above the relaxed shape: 0.140 eV

atom x y z Fx Fy Fz
F1 -0.711 2.684 -0.176 0.055 0.205 -0.095
C2 -1.346 1.529 -0.411 0.803 -0.475 1.126
S3 -2.426 1.372 -1.547 -0.811 0.048 -0.957
C4 -0.858 0.478 0.533 0.959 -0.042 0.580
C5 0.612 0.076 0.278 -2.018 1.358 -0.067
C6 1.012 -1.309 0.567 1.032 -0.289 0.887
C7 0.828 -0.866 -0.829 -0.200 -0.479 -1.200
H8 -1.482 -0.398 0.498 -0.257 -0.247 -0.322
H9 -0.914 0.842 1.561 -0.119 0.294 -0.024
H10 1.293 0.895 0.402 0.383 0.016 0.139
H11 0.305 -1.979 1.002 -0.358 -0.239 0.192
H12 2.023 -1.403 0.946 -0.093 -0.279 -0.142
H13 -0.030 -1.227 -1.387 0.024 0.089 0.223
H14 1.689 -0.736 -1.437 0.602 0.039 -0.338

C=CCC(=O)CCC#N:

Energy above the relaxed shape: 3.505 eV

atom x y z Fx Fy Fz
C1 1.088 -2.643 -0.017 -1.974 -0.058 0.749
C2 0.250 -1.897 0.853 3.978 -2.234 -3.137
C3 0.582 -0.560 1.463 1.804 -1.400 -1.078
C4 -0.400 0.370 0.789 -4.972 -0.594 10.232
O5 -1.479 0.555 1.592 4.212 -0.397 -4.668
C6 -0.125 1.052 -0.367 6.940 -2.624 -1.417
C7 -1.032 1.915 -0.851 -7.498 -0.087 -7.536
C8 -0.751 2.538 -2.187 -1.835 -4.197 10.090
N9 -0.504 2.997 -3.141 2.138 4.072 -8.720
H10 2.072 -2.270 -0.339 -0.489 -0.104 0.321
H11 0.794 -3.700 -0.493 0.422 2.644 1.362
H12 -0.663 -2.333 1.061 -1.846 -0.583 0.621
H13 1.687 -0.370 1.198 -1.617 0.075 0.476
H14 0.457 -0.742 2.559 -0.124 1.123 -0.910
H15 0.859 1.560 -0.274 -0.226 0.066 0.716
H16 0.289 0.283 -1.020 -0.563 -0.266 -0.807
H17 -2.132 1.309 -1.164 2.894 1.444 1.144
H18 -1.350 2.551 -0.158 -1.241 3.117 2.561

N#CCCC(=N)F:

Energy above the relaxed shape: 1.982 eV

atom x y z Fx Fy Fz
N1 0.411 -1.067 -3.051 5.961 -1.664 -18.880
C2 0.096 -0.972 -2.065 -6.093 1.384 19.884
C3 -0.310 -0.888 -0.615 -1.319 2.732 -3.784
C4 0.152 0.441 -0.099 -0.134 1.522 3.066
C5 -0.307 0.690 1.415 6.059 -1.075 -1.021
N6 0.505 0.808 2.431 -7.921 -0.065 -0.197
F7 -1.572 0.572 1.424 -2.491 0.219 1.543
H8 0.065 -1.690 -0.136 1.194 -2.566 1.768
H9 -1.402 -0.903 -0.644 0.136 -0.218 0.355
H10 1.212 0.638 -0.123 0.437 -0.465 -0.196
H11 -0.292 1.285 -0.591 -0.416 0.125 -0.816
H12 1.388 0.825 2.151 4.586 0.069 -1.722

C=C(C)CC(OC)(OC)c1ccccc1:

Energy above the relaxed shape: 0.597 eV

atom x y z Fx Fy Fz
C1 0.146 -2.144 2.012 0.020 -0.007 0.001
C2 -0.705 -1.163 1.706 -0.023 -0.003 -0.032
C3 -2.154 -1.439 1.430 -0.004 0.009 -0.016
C4 -0.232 0.264 1.639 0.056 0.058 0.048
C5 -0.141 0.856 0.223 0.093 0.358 -0.411
O6 0.473 2.112 0.419 0.518 1.068 0.337
C7 0.720 2.976 -0.732 -4.132 -8.564 -3.374
O8 -1.395 1.004 -0.404 -0.006 -0.004 -0.027
C9 -2.314 1.842 0.275 -0.033 -0.024 -0.008
C10 0.694 -0.036 -0.675 0.019 -0.003 -0.040
C11 0.127 -0.812 -1.681 0.017 0.007 0.005
C12 0.926 -1.656 -2.448 -0.036 -0.013 -0.026
C13 2.293 -1.731 -2.217 0.012 0.007 0.015
C14 2.864 -0.955 -1.212 0.005 0.010 -0.001
C15 2.068 -0.114 -0.446 -0.022 0.004 -0.017
H16 -0.179 -3.174 2.063 -0.012 -0.002 0.002
H17 1.190 -1.941 2.206 0.002 0.001 0.001
H18 -2.430 -1.102 0.430 0.005 -0.005 0.010
H19 -2.791 -0.906 2.139 0.006 0.003 -0.001
H20 -2.368 -2.503 1.512 -0.004 -0.003 0.007
H21 -0.875 0.915 2.234 0.000 0.003 -0.003
H22 0.770 0.335 2.062 -0.021 0.001 -0.007
H23 -0.280 3.057 -1.276 1.243 0.537 0.667
H24 1.337 2.349 -1.459 -0.296 1.226 0.828
H25 1.114 3.804 -0.461 2.559 5.314 2.013
H26 -1.833 2.753 0.628 0.009 0.015 0.011
H27 -3.085 2.095 -0.448 0.006 -0.004 0.004
H28 -2.777 1.328 1.119 0.005 0.010 -0.007
H29 -0.935 -0.751 -1.863 -0.001 -0.001 0.000
H30 0.477 -2.256 -3.228 0.002 0.012 0.012
H31 2.910 -2.386 -2.815 0.010 -0.008 -0.002
H32 3.928 -1.003 -1.029 0.002 -0.002 0.002
H33 2.511 0.499 0.328 0.000 0.003 0.003

CC/C=N\CC(C)(C)C:

Energy above the relaxed shape: 3.084 eV

atom x y z Fx Fy Fz
C1 -2.617 -2.838 1.452 -0.121 0.075 0.043
C2 -1.447 -2.041 0.895 0.226 0.782 -0.180
C3 -1.723 -0.560 0.872 2.730 4.520 -1.822
N4 -0.743 0.626 0.270 -10.131 -5.621 5.492
C5 0.305 -0.055 -0.168 4.546 -0.007 -2.209
C6 1.126 1.146 -0.634 1.864 -0.270 -0.869
C7 2.436 0.628 -1.220 0.169 0.261 -0.136
C8 1.419 2.058 0.553 0.072 0.071 0.017
C9 0.352 1.916 -1.700 0.041 0.046 -0.068
H10 -2.851 -2.526 2.470 0.013 -0.013 -0.019
H11 -2.394 -3.904 1.470 0.035 0.027 -0.016
H12 -3.510 -2.692 0.845 0.019 -0.006 0.007
H13 -1.204 -2.372 -0.117 0.082 -0.029 -0.080
H14 -0.546 -2.220 1.490 0.106 -0.011 -0.014
H15 -2.672 -0.236 1.300 0.287 0.333 -0.169
H16 0.888 -0.624 0.566 -0.115 -0.059 0.201
H17 0.129 -0.721 -1.021 -0.149 -0.089 -0.054
H18 2.253 -0.032 -2.071 -0.017 0.010 0.018
H19 3.006 0.072 -0.474 -0.001 -0.009 0.022
H20 3.054 1.456 -1.566 0.100 -0.017 -0.040
H21 0.492 2.417 0.998 0.098 0.041 -0.005
H22 2.009 2.919 0.236 0.017 -0.025 -0.026
H23 1.985 1.526 1.320 0.018 -0.020 0.016
H24 0.931 2.773 -2.046 0.039 -0.015 0.000
H25 0.143 1.280 -2.562 0.003 -0.020 -0.026
H26 -0.595 2.273 -1.300 0.068 0.045 -0.084

CC(=O)O[C@@H](CCl)C(C)C:

Energy above the relaxed shape: 1.387 eV

atom x y z Fx Fy Fz
C1 -0.061 1.664 -2.995 -0.003 0.008 0.002
C2 0.388 1.535 -1.572 0.018 0.028 -0.064
O3 1.220 2.222 -1.033 -0.024 -0.020 0.041
O4 -0.264 0.531 -0.955 0.100 -0.028 0.057
C5 0.089 0.290 0.419 -1.191 -0.039 -0.147
C6 -0.588 1.313 1.307 -0.714 -0.343 -0.200
Cl7 -2.900 1.110 1.300 3.367 0.248 0.010
C8 -0.247 -1.163 0.712 0.024 -0.142 0.034
C9 -0.014 -1.484 2.185 -0.004 -0.002 -0.017
C10 0.585 -2.084 -0.173 0.036 0.019 0.019
H11 0.467 2.484 -3.469 -0.004 -0.004 0.014
H12 -1.135 1.839 -3.023 -0.007 0.003 0.006
H13 0.135 0.735 -3.525 0.002 -0.009 0.000
H14 1.165 0.451 0.528 0.035 0.168 0.178
H15 -0.259 1.196 2.335 -0.764 -0.114 0.204
H16 -0.353 2.317 0.969 -0.837 0.140 -0.129
H17 -1.304 -1.308 0.482 -0.011 0.076 0.007
H18 1.012 -1.249 2.476 0.015 -0.004 0.010
H19 -0.693 -0.936 2.836 -0.023 -0.003 0.001
H20 -0.172 -2.547 2.363 0.003 0.017 -0.008
H21 0.420 -1.879 -1.228 -0.003 -0.004 -0.009
H22 0.327 -3.125 0.018 -0.005 0.012 -0.005
H23 1.649 -1.960 0.040 -0.008 -0.008 -0.004

C[C@@H](Br)N(C)C:

Energy above the relaxed shape: 4.310 eV

atom x y z Fx Fy Fz
C1 1.886 -0.429 -0.697 -1.690 -3.299 2.373
C2 0.327 -0.668 -0.688 -0.187 1.506 1.124
Br3 -0.144 -2.389 0.441 0.388 0.131 -0.347
N4 -0.468 0.416 -0.105 5.100 1.881 -1.392
C5 -1.821 0.463 -0.314 9.088 -22.262 -2.876
C6 -0.060 1.025 1.166 0.082 -5.217 2.122
H7 2.117 -0.459 0.425 0.510 0.092 -1.796
H8 2.020 0.524 -1.110 0.615 1.203 -0.705
H9 2.368 -1.320 -1.265 -0.677 1.825 1.096
H10 0.060 -1.012 -1.691 -0.823 0.530 0.447
H11 -2.122 -0.419 0.379 -0.933 1.382 -0.003
H12 -2.083 -0.174 -1.208 0.323 1.515 0.106
H13 -2.311 1.109 -0.201 -11.575 17.178 2.867
H14 -0.580 1.888 1.499 -0.835 0.541 -0.301
H15 -0.258 0.051 2.059 0.172 2.785 -2.040
H16 0.992 1.168 1.331 0.440 0.209 -0.676

C=C(C)[C@@H]1C=CCC[C@H]1C(=O)OC:

Energy above the relaxed shape: 11.891 eV

atom x y z Fx Fy Fz
C1 1.497 1.579 -1.577 10.850 21.458 -4.667
C2 0.932 0.616 -1.409 -5.482 -18.625 5.013
C3 0.611 -0.345 -2.532 -6.144 -1.138 3.084
C4 1.053 0.049 0.083 -2.645 -2.029 -3.413
C5 1.725 -1.342 0.060 -0.904 -4.381 0.190
C6 1.148 -2.476 0.727 4.154 0.163 -0.967
C7 -0.075 -2.391 1.659 9.805 7.346 2.149
C8 -0.316 -0.868 1.761 -3.950 -0.319 5.496
C9 -0.471 0.018 0.535 3.161 -12.302 -2.747
C10 -1.039 1.206 0.748 -3.304 -6.014 -6.202
O11 -0.621 1.894 1.461 6.624 12.488 12.154
O12 -2.018 1.389 0.024 -6.069 -0.160 -6.701
C13 -2.588 2.639 -0.053 2.943 2.594 7.834
H14 1.531 2.032 -2.627 0.256 -0.526 1.190
H15 2.050 2.326 -0.850 -1.507 -1.816 -1.038
H16 -0.760 -0.353 -2.146 3.171 -0.846 -1.196
H17 0.308 0.128 -3.438 0.993 0.178 -1.000
H18 0.870 -1.466 -2.483 -0.083 2.207 -0.138
H19 1.584 0.553 0.844 0.570 1.696 0.101
H20 2.618 -1.674 -0.666 -1.881 1.528 1.764
H21 1.891 -3.572 0.815 -2.458 3.357 -0.656
H22 -0.612 -2.994 1.259 -7.980 -6.466 -4.462
H23 0.359 -2.877 2.522 -0.542 0.502 0.953
H24 -1.426 -0.862 2.391 2.772 0.457 -1.371
H25 0.458 -0.435 2.554 -1.570 -0.752 -1.812
H26 -1.199 -0.740 -0.271 2.400 2.344 2.105
H27 -1.801 3.454 -0.164 -0.836 -1.135 -0.096
H28 -3.399 2.871 -0.616 -2.280 -0.689 -1.864
H29 -2.847 2.720 1.239 -0.067 0.879 -3.700